**Tautomeric equilibria, calculated (isolated molecules, 298.15 K, ±1.2 kJ/mol)**

tautomer A,tautomer B,ΔH (A to B) (kJ/mol),ΔG (A to B) (kJ/mol),B at equilibrium (%)
OB(O)C=CS,OB(O)CC=S,3.1,4.8,13
OC=CBr,O=CCBr,-22.1,-25.0,>99
OC=CC(F)(F)F,O=CCC(F)(F)F,-27.9,-31.3,>99
OC=CC(F)F,O=CCC(F)F,-30.5,-31.4,>99